Bond lengths and angles, calculated (isolated molecules, atoms numbered as in the SMILES, hydrogens last)

C=C(CCO)CO/C=C\SC:

| bond | length (Å) |
| --- | --- |
| C1=C2 | 1.336 |
| C2-C3 | 1.503 |
| C3-C4 | 1.529 |
| C4-O5 | 1.413 |
| C2-C6 | 1.503 |
| C6-O7 | 1.437 |
| O7-C8 | 1.357 |
| C8=C9 | 1.335 |
| C9-S10 | 1.749 |
| S10-C11 | 1.804 |
| C1-H12 | 1.082 |
| C1-H13 | 1.082 |
| C3-H14 | 1.094 |
| C3-H15 | 1.092 |
| C4-H16 | 1.090 |
| C4-H17 | 1.094 |
| O5-H18 | 0.962 |
| C6-H19 | 1.087 |
| C6-H20 | 1.092 |
| C8-H21 | 1.084 |
| C9-H22 | 1.081 |
| C11-H23 | 1.087 |
| C11-H24 | 1.087 |
| C11-H25 | 1.088 |

| angle | value (degrees) |
| --- | --- |
| C1-C2-C3 | 121.8 |
| C1-C2-C6 | 119.3 |
| C3-C2-C6 | 118.9 |
| C2-C3-C4 | 116.2 |
| C3-C4-O5 | 112.9 |
| C2-C6-O7 | 112.3 |
| C6-O7-C8 | 114.4 |
| O7-C8-C9 | 121.8 |
| C8-C9-S10 | 122.5 |
| C9-S10-C11 | 99.1 |

C[S@](=O)[C@H]1COC(=O)[C@H]1C#N:

| bond | length (Å) |
| --- | --- |
| C1-S2 | 1.794 |
| S2=O3 | 1.481 |
| S2-C4 | 1.846 |
| C4-C5 | 1.524 |
| C5-O6 | 1.437 |
| O6-C7 | 1.347 |
| C7=O8 | 1.189 |
| C7-C9 | 1.539 |
| C9-C10 | 1.456 |
| C10#N11 | 1.156 |
| C9-C4 | 1.529 |
| C1-H12 | 1.088 |
| C1-H13 | 1.088 |
| C1-H14 | 1.087 |
| C4-H15 | 1.088 |
| C5-H16 | 1.090 |
| C5-H17 | 1.086 |
| C9-H18 | 1.093 |

| angle | value (degrees) |
| --- | --- |
| C1-S2-O3 | 106.5 |
| C1-S2-C4 | 96.4 |
| O3-S2-C4 | 104.9 |
| S2-C4-C5 | 107.7 |
| S2-C4-C9 | 112.6 |
| C5-C4-C9 | 100.8 |
| C4-C5-O6 | 105.7 |
| C5-O6-C7 | 111.2 |
| O6-C7-O8 | 124.4 |
| O6-C7-C9 | 108.3 |
| O8-C7-C9 | 127.3 |
| C7-C9-C10 | 112.8 |
| C7-C9-C4 | 102.8 |
| C10-C9-C4 | 116.9 |

C[S@](=O)[C@@H]1COC(=O)[C@@H]1C#N:

| bond | length (Å) |
| --- | --- |
| C1-S2 | 1.798 |
| S2=O3 | 1.481 |
| S2-C4 | 1.839 |
| C4-C5 | 1.523 |
| C5-O6 | 1.438 |
| O6-C7 | 1.347 |
| C7=O8 | 1.190 |
| C7-C9 | 1.538 |
| C9-C10 | 1.457 |
| C10#N11 | 1.156 |
| C9-C4 | 1.526 |
| C1-H12 | 1.089 |
| C1-H13 | 1.087 |
| C1-H14 | 1.087 |
| C4-H15 | 1.088 |
| C5-H16 | 1.089 |
| C5-H17 | 1.088 |
| C9-H18 | 1.093 |

| angle | value (degrees) |
| --- | --- |
| C1-S2-O3 | 106.1 |
| C1-S2-C4 | 99.9 |
| O3-S2-C4 | 103.4 |
| S2-C4-C5 | 111.6 |
| S2-C4-C9 | 116.1 |
| C5-C4-C9 | 102.2 |
| C4-C5-O6 | 106.1 |
| C5-O6-C7 | 111.7 |
| O6-C7-O8 | 124.1 |
| O6-C7-C9 | 108.6 |
| O8-C7-C9 | 127.3 |
| C7-C9-C10 | 112.8 |
| C7-C9-C4 | 103.2 |
| C10-C9-C4 | 116.5 |

CN(C)NC(=O)Nc1ccc(N)cc1:

| bond | length (Å) |
| --- | --- |
| C1-N2 | 1.458 |
| N2-C3 | 1.455 |
| N2-N4 | 1.407 |
| N4-C5 | 1.397 |
| C5=O6 | 1.217 |
| C5-N7 | 1.358 |
| N7-C8 | 1.405 |
| C8:C9 | 1.395 |
| C9:C10 | 1.386 |
| C10:C11 | 1.394 |
| C11-N12 | 1.403 |
| C11:C13 | 1.393 |
| C13:C14 | 1.390 |
| C14:C8 | 1.394 |
| C1-H15 | 1.088 |
| C1-H16 | 1.098 |
| C1-H17 | 1.088 |
| C3-H18 | 1.098 |
| C3-H19 | 1.086 |
| C3-H20 | 1.088 |
| N4-H21 | 1.015 |
| N7-H22 | 1.008 |
| C9-H23 | 1.083 |
| C10-H24 | 1.082 |
| N12-H25 | 1.007 |
| N12-H26 | 1.007 |
| C13-H27 | 1.083 |
| C14-H28 | 1.077 |

| angle | value (degrees) |
| --- | --- |
| C1-N2-C3 | 111.6 |
| C1-N2-N4 | 110.7 |
| C3-N2-N4 | 109.0 |
| N2-N4-C5 | 118.8 |
| N4-C5-O6 | 120.2 |
| N4-C5-N7 | 113.2 |
| O6-C5-N7 | 126.6 |
| C5-N7-C8 | 127.8 |
| N7-C8-C9 | 117.3 |
| N7-C8-C14 | 123.8 |
| C9-C8-C14 | 118.9 |
| C8-C9-C10 | 121.0 |
| C9-C10-C11 | 120.5 |
| C10-C11-N12 | 120.7 |

CO[C@H]1CC[C@@H](Cl)NC1:

| bond | length (Å) |
| --- | --- |
| C1-O2 | 1.410 |
| O2-C3 | 1.416 |
| C3-C4 | 1.526 |
| C4-C5 | 1.524 |
| C5-C6 | 1.526 |
| C6-Cl7 | 1.861 |
| C6-N8 | 1.412 |
| N8-C9 | 1.454 |
| C9-C3 | 1.538 |
| C1-H10 | 1.093 |
| C1-H11 | 1.095 |
| C1-H12 | 1.086 |
| C3-H13 | 1.097 |
| C4-H14 | 1.089 |
| C4-H15 | 1.089 |
| C5-H16 | 1.088 |
| C5-H17 | 1.089 |
| C6-H18 | 1.085 |
| N8-H19 | 1.007 |
| C9-H20 | 1.097 |
| C9-H21 | 1.088 |

| angle | value (degrees) |
| --- | --- |
| C1-O2-C3 | 112.6 |
| O2-C3-C4 | 107.4 |
| O2-C3-C9 | 111.3 |
| C4-C3-C9 | 110.0 |
| C3-C4-C5 | 110.3 |
| C4-C5-C6 | 109.6 |
| C5-C6-Cl7 | 108.1 |
| C5-C6-N8 | 110.6 |
| Cl7-C6-N8 | 112.6 |
| C6-N8-C9 | 113.7 |
| N8-C9-C3 | 108.1 |

NC(=O)[C@H]1CCCC[C@H]1C(F)(F)F:

| bond | length (Å) |
| --- | --- |
| N1-C2 | 1.362 |
| C2=O3 | 1.217 |
| C2-C4 | 1.524 |
| C4-C5 | 1.537 |
| C5-C6 | 1.526 |
| C6-C7 | 1.524 |
| C7-C8 | 1.525 |
| C8-C9 | 1.527 |
| C9-C10 | 1.510 |
| C10-F11 | 1.338 |
| C10-F12 | 1.337 |
| C10-F13 | 1.348 |
| C9-C4 | 1.540 |
| N1-H14 | 1.005 |
| N1-H15 | 1.003 |
| C4-H16 | 1.091 |
| C5-H17 | 1.091 |
| C5-H18 | 1.094 |
| C6-H19 | 1.088 |
| C6-H20 | 1.091 |
| C7-H21 | 1.090 |
| C7-H22 | 1.095 |
| C8-H23 | 1.090 |
| C8-H24 | 1.090 |
| C9-H25 | 1.094 |

| angle | value (degrees) |
| --- | --- |
| N1-C2-O3 | 121.9 |
| N1-C2-C4 | 114.7 |
| O3-C2-C4 | 123.3 |
| C2-C4-C5 | 111.2 |
| C2-C4-C9 | 112.9 |
| C5-C4-C9 | 108.9 |
| C4-C5-C6 | 113.8 |
| C5-C6-C7 | 111.3 |
| C6-C7-C8 | 111.2 |
| C7-C8-C9 | 109.6 |
| C8-C9-C10 | 111.6 |
| C8-C9-C4 | 112.6 |
| C10-C9-C4 | 112.6 |
| C9-C10-F11 | 111.4 |